Calculated enthalpies of isomers of C6H6N2O (gas phase, 298.15 K, ±1.7 kJ/mol)

isomer: ΔH relative to the lowest isomer listed (kJ/mol)
N=C=NCc1ccco1: 116.7
N#C[C@@H]1C=C(C(N)=O)C1: 87.7
C=Cc1nc(C=O)c[nH]1: 34.8
N#CCc1ccc(O)[nH]1: 31.2
c1ncc2c(n1)CCO2: 30.9
C=Cc1cnc(O)cn1: 28.2
N#Cc1ccc(CO)[nH]1: 27.7
Cc1nccc(C=O)n1: 0.0